Electron affinities of radicals, calculated (gas phase, 298.15 K, ±3 kJ/mol)

radical	anion	electron affinity (kJ/mol)
CC(C)(C)c1cccc(C(=O)OCC[O])c1	CC(C)(C)c1cccc(C(=O)OCC[O-])c1	229.3
CC(C)(C)c1cccc(C(=O)OC[S])c1	CC(C)(C)c1cccc(C(=O)OC[S-])c1	242.0
CC(C)COC(=O)c1cccc(C[NH])c1	CC(C)COC(=O)c1cccc(C[NH-])c1	111.8